Proton affinities, calculated (isolated molecules, 298.15 K, machine-learned potential, ±0.02 eV):

**CS(=O)(=O)CC=CCCN**

| ion formed | atom | proton affinity (eV) |
| --- | --- | --- |
| CS(=O)(=O)CC=CCC[NH3+] | N | 10.155 |

**COC12CCCCC1OCC2**

| ion formed | atom | proton affinity (eV) |
| --- | --- | --- |
| COC12CCCCC1[OH+]CC2 | O | 8.941 |
| C[OH+]C12CCCCC1OCC2 | O | 8.843 |

**NC1CC(CO)CO1**

| ion formed | atom | proton affinity (eV) |
| --- | --- | --- |
| [NH3+]C1CC(CO)CO1 | N | 9.938 |

**OCc1ncccc1C1CC1**

| ion formed | atom | proton affinity (eV) |
| --- | --- | --- |
| OCc1[nH+]cccc1C1CC1 | N | 10.030 |

**c1cc2c(ccc3oncc32)cn1**

| ion formed | atom | proton affinity (eV) |
| --- | --- | --- |
| c1cc2c(ccc3oncc32)c[nH+]1 | N | 9.716 |
| c1cc2c(ccc3o[nH+]cc32)cn1 | N | 8.909 |

**C=CCc1ccncn1**

| ion formed | atom | proton affinity (eV) |
| --- | --- | --- |
| C=CCc1ccnc[nH+]1 | N | 9.554 |
| C=CCc1cc[nH+]cn1 | N | 9.440 |

**Nc1ccc(C(=O)CCC=O)cc1**

| ion formed | atom | proton affinity (eV) |
| --- | --- | --- |
| Nc1ccc(C(=[OH+])CCC=O)cc1 | O | 9.802 |
| [NH3+]c1ccc(C(=O)CCC=O)cc1 | N | 8.984 |

**CSC1CC(NC(C)=O)OC1=O**

| ion formed | atom | proton affinity (eV) |
| --- | --- | --- |
| CSC1CC(NC(C)=[OH+])OC1=O | O | 9.154 |
| CSC1CC(NC(C)=O)OC1=[OH+] | O | 8.998 |
| C[SH+]C1CC(NC(C)=O)OC1=O | S | 8.777 |